Computed conformers (gas phase, atoms numbered as in the SMILES, hydrogens last, machine-learned potential, ±0.1 kcal/mol):

C=C/C=C(/C(=O)[N+](=O)[O-])c1ccccc1

| conformer | shape | energy above the lowest (kcal/mol) |
| --- | --- | --- |
| 1 | C1-C2-C3-C4 -177°; C3-C4-C5-O6 179°; C4-C5-N7-O8 92°; C3-C4-C10-C11 55° | 0.00 |
| 2 | C1-C2-C3-C4 -178°; C3-C4-C5-O6 8°; C4-C5-N7-O8 -110°; C3-C4-C10-C11 -119° | 0.23 |
| 3 | C1-C2-C3-C4 -180°; C3-C4-C5-O6 0°; C4-C5-N7-O8 -90°; C3-C4-C10-C11 90° | 0.69 |

C=C/C=C(\C(=O)[N+](=O)[O-])c1ccccc1

| conformer | shape | energy above the lowest (kcal/mol) |
| --- | --- | --- |
| 1 | C1-C2-C3-C4 180°; C3-C4-C5-O6 -29°; C4-C5-N7-O8 -54°; C3-C4-C10-C11 -43° | 0.00 |
| 2 | C1-C2-C3-C4 180°; C3-C4-C5-O6 125°; C4-C5-N7-O8 144°; C3-C4-C10-C11 -140° | 2.46 |
| 3 | C1-C2-C3-C4 -42°; C3-C4-C5-O6 129°; C4-C5-N7-O8 153°; C3-C4-C10-C11 -138° | 3.99 |

C=C/C=C(/C(=O)[N+](=O)[O-])c1ccco1

| conformer | shape | energy above the lowest (kcal/mol) |
| --- | --- | --- |
| 1 | C1-C2-C3-C4 -175°; C3-C4-C5-O6 18°; C4-C5-N7-O8 -131°; C3-C4-C10-C11 40° | 0.00 |
| 2 | C1-C2-C3-C4 -179°; C3-C4-C5-O6 18°; C4-C5-N7-O8 -112°; C3-C4-C10-C11 -143° | 0.09 |

C=C/C=C(\C(=O)[N+](=O)[O-])c1ccco1

| conformer | shape | energy above the lowest (kcal/mol) |
| --- | --- | --- |
| 1 | C1-C2-C3-C4 -179°; C3-C4-C5-O6 -36°; C4-C5-N7-O8 124°; C3-C4-C10-C11 161° | 0.00 |
| 2 | C1-C2-C3-C4 -179°; C3-C4-C5-O6 -32°; C4-C5-N7-O8 -43°; C3-C4-C10-C11 -28° | 0.60 |
| 3 | C1-C2-C3-C4 41°; C3-C4-C5-O6 -139°; C4-C5-N7-O8 -149°; C3-C4-C10-C11 180° | 2.52 |

C=C/C=C(/C(=O)[SiH3])C(C)C

| conformer | shape | energy above the lowest (kcal/mol) |
| --- | --- | --- |
| 1 | C1-C2-C3-C4 180°; C3-C4-C5-O6 177°; C3-C4-C8-C9 121° | 0.00 |
| 2 | C1-C2-C3-C4 -180°; C3-C4-C5-O6 176°; C3-C4-C8-C9 -64° | 0.55 |
| 3 | C1-C2-C3-C4 179°; C3-C4-C5-O6 -17°; C3-C4-C8-C9 -65° | 3.15 |
| 4 | C1-C2-C3-C4 -43°; C3-C4-C5-O6 -172°; C3-C4-C8-C9 110° | 3.51 |

C=C/C=C(\C(=O)[SiH3])C(C)C

| conformer | shape | energy above the lowest (kcal/mol) |
| --- | --- | --- |
| 1 | C1-C2-C3-C4 177°; C3-C4-C5-O6 149°; C3-C4-C8-C9 113° | 0.00 |
| 2 | C1-C2-C3-C4 178°; C3-C4-C5-O6 146°; C3-C4-C8-C9 -101° | 0.81 |
| 3 | C1-C2-C3-C4 180°; C3-C4-C5-O6 -29°; C3-C4-C8-C9 -67° | 0.88 |
| 4 | C1-C2-C3-C4 -40°; C3-C4-C5-O6 142°; C3-C4-C8-C9 -105° | 0.99 |
| 5 | C1-C2-C3-C4 180°; C3-C4-C5-O6 -38°; C3-C4-C8-C9 146° | 2.70 |